Geometry (calculated, gas phase, Å, at the energy minimum)

**CN(C)[C@@]1(NS(=O)(=O)[C@@H]2CC[C@H]2C#Cc2nnno2)CNCS1, C12H18N6O3S2**

41
C12H18N6O3S2
C 0.12 1.05 -1.70
H 3.95 -0.72 0.98
N 3.79 -1.37 0.22
N 1.92 0.87 0.57
H -0.72 2.01 1.03
C -3.70 -0.49 -1.73
N 0.48 -0.18 -1.00
H -0.64 1.23 3.99
H 4.47 -1.64 -1.73
S 3.12 0.36 -1.73
C 4.34 -0.84 -1.00
C -1.23 1.61 3.16
O -5.02 -0.68 -1.67
C 0.19 -1.32 -1.86
C -0.59 1.25 1.80
N -3.24 -0.50 -2.95
S 1.15 0.90 2.00
H -3.26 1.24 2.42
N -4.36 -0.70 -3.72
C 2.36 -1.50 0.02
H 0.17 -2.24 -1.28
H -1.43 2.67 3.32
H 5.28 -0.34 -0.83
H -0.95 1.04 -1.91
C -2.42 0.69 2.82
O 1.69 2.05 2.66
H -1.08 -0.86 2.02
O 1.23 -0.40 2.60
C 1.83 -0.14 -0.49
H 0.66 1.16 -2.64
C -2.96 -0.32 -0.54
H -0.80 -1.18 -2.29
H 2.36 1.75 0.33
H 0.92 -1.42 -2.67
H 2.19 -2.25 -0.74
H -2.76 0.02 3.60
C -2.28 -0.17 0.44
H 0.34 1.92 -1.07
N -5.40 -0.81 -3.03
C -1.57 0.05 1.69
H 1.86 -1.78 0.94

Rotational constants (GHz): 0.324, 0.156, 0.116

**CN(C)[C@@]1(NS(=O)(=O)[C@@H]2CCN[C@@H](F)C2)CSc2nc[nH]c21, C12H20FN5O2S2**

42
C12H20FN5O2S2
H 0.38 1.01 5.13
F 2.06 1.29 3.15
C 0.06 -1.59 3.08
C -0.53 2.27 -1.49
H 1.72 -0.97 1.84
N 0.15 0.53 4.28
H -1.03 -1.56 3.04
C -0.81 -1.58 -3.06
O -1.30 -1.55 0.25
N -2.00 0.75 -0.99
H 0.32 2.27 3.21
H -1.80 -1.12 -2.93
H -0.67 -2.32 -2.28
H 0.38 -2.63 3.09
H 1.56 -1.63 -1.26
H 2.18 1.03 -0.90
H 2.31 0.83 -2.66
H 0.87 1.04 -4.24
H -0.88 0.91 -4.04
C 0.23 0.59 1.85
H -0.81 -2.10 -4.02
N -1.69 2.95 -1.25
H 1.63 -1.00 4.43
H -2.40 -0.11 -0.65
S 1.03 2.80 -2.05
N 0.90 -1.00 -0.84
O 0.66 -3.05 0.44
C 0.64 1.24 3.16
C -0.67 0.92 -1.31
H -0.85 0.68 1.75
H -3.57 2.15 -0.66
H 0.08 -1.32 5.21
C 0.05 0.34 -4.16
H 0.69 1.13 1.03
S 0.11 -1.73 0.38
N 0.27 -0.61 -3.07
C 0.55 -0.88 4.33
H -0.01 -0.23 -5.09
C 1.64 1.08 -1.85
C 0.46 0.05 -1.77
C -2.55 1.99 -0.94
C 0.63 -0.88 1.86

Rotational constants (GHz): 0.380, 0.203, 0.169

**CN(C)[C@@]1(NS(=O)(=O)[C@@H]2CCN[C@H](F)C2)CSc2nc[nH]c21, C12H20FN5O2S2**

42
C12H20FN5O2S2
H 3.47 -1.68 -2.09
H -2.57 -1.75 -0.62
H 2.80 2.25 -0.88
S -0.69 0.34 -1.35
C 0.84 1.81 2.34
N 1.23 1.80 1.04
H 3.72 1.84 -2.31
H 1.95 1.72 -2.35
N 3.00 0.20 -1.27
C 1.90 -0.31 -0.46
C -2.85 -1.63 1.52
H 2.11 -2.51 -0.46
H -3.19 -2.67 1.61
H -4.65 -0.99 0.79
C -1.62 0.02 0.14
H -1.11 -2.07 0.33
O -1.41 -0.20 -2.46
N -4.03 -0.76 1.56
F -4.78 1.38 1.42
C -3.64 0.61 1.42
H -0.95 0.30 0.96
H -3.05 0.89 2.30
H 1.07 2.53 0.37
C 3.29 -0.66 -2.41
H -2.57 1.97 0.12
N 0.66 -0.56 -1.24
C 2.84 1.57 -1.73
C 1.40 -0.18 1.92
C 2.36 -1.66 0.17
N 0.93 0.63 2.92
H 3.44 -1.60 0.29
C -2.86 0.92 0.15
C 1.60 0.51 0.76
H 0.59 -1.43 -1.75
C -2.00 -1.45 0.27
S 1.60 -1.91 1.81
H -2.25 -1.42 2.41
H 2.49 -0.66 -3.17
H 0.52 2.72 2.83
H -3.49 0.70 -0.71
O -0.31 1.72 -1.32
H 4.21 -0.30 -2.88

Rotational constants (GHz): 0.391, 0.201, 0.178

**CN(C)[C@@]1(O)C[C@@](C)(CO)[C@@](Cl)(O[C@@](C)(Br)CCC(F)(F)F)S1, C13H22BrClF3NO3S**

45
C13H22BrClF3NO3S
H 1.25 1.74 -3.97
H -1.82 -1.23 -0.72
C 0.04 -2.72 2.14
C -1.41 -0.35 -1.20
H -0.36 -0.54 -1.45
H -3.17 1.78 0.84
H 0.37 -3.26 3.03
F 1.06 -5.32 1.42
H 2.79 3.16 -3.00
O 0.62 3.65 -0.15
C -1.13 2.16 -0.91
Cl -0.88 1.84 2.24
H -3.19 0.01 0.88
F -0.43 -4.65 0.01
H -0.18 1.18 -3.11
C -0.02 -1.24 2.46
C -1.53 0.84 -0.24
S 1.12 1.03 0.22
F 1.65 -4.67 -0.55
Br -1.24 -1.09 4.03
H 1.68 -1.21 3.72
C 0.86 1.45 -2.99
N 1.02 2.59 -2.10
H 3.03 2.15 -1.56
H -1.63 2.98 -0.40
O -0.66 -0.66 1.35
H -0.97 -3.05 1.91
H -2.30 -0.85 -2.86
C -2.98 0.89 0.26
C 1.31 -0.65 2.87
H 0.75 -2.34 0.13
C 0.97 -3.01 0.96
C 2.42 2.96 -2.00
H -3.64 0.87 -0.60
H -1.47 2.18 -1.95
H 2.53 3.85 -1.40
C 0.81 -4.42 0.46
H 1.42 0.57 -2.64
H 2.02 -0.74 2.05
C 0.38 2.46 -0.83
H 1.22 0.40 3.14
H 2.01 -2.88 1.23
H 0.32 3.53 0.75
C -0.51 0.64 0.90
O -2.14 -0.04 -2.38

Rotational constants (GHz): 0.221, 0.139, 0.107

**CN(C)[C@@]1(O)C[C@@](C)(CO)[C@@](Cl)(O[C@](C)(Br)CCC(F)(F)F)S1, C13H22BrClF3NO3S**

45
C13H22BrClF3NO3S
S -1.47 0.06 -1.00
C 0.14 -0.56 -0.49
H -0.30 -0.90 -3.27
C -1.61 3.04 -2.08
F 2.43 -0.82 5.34
H -0.64 1.76 0.75
H -0.76 -3.46 0.58
H 3.33 0.77 -0.98
Br -1.98 -0.27 2.32
C -0.66 -1.60 1.62
H 0.89 2.26 -2.07
C 1.69 -1.73 4.70
F 0.84 -2.25 5.60
C 1.20 0.52 -0.82
C -2.67 1.62 -3.68
F 2.51 -2.72 4.32
C 1.25 1.57 0.32
H 1.72 -0.70 2.87
C -0.67 0.85 -2.58
H 2.86 -0.61 0.01
C 2.62 -0.05 -0.89
H 2.74 -0.70 -1.75
H -2.14 -3.11 1.64
H -3.37 1.16 -2.97
H 0.75 -2.95 2.42
H 0.36 -0.31 3.92
H -2.37 2.77 -1.33
H 2.03 2.28 0.05
H -2.51 0.94 -4.51
H -0.70 3.29 -1.55
C 0.11 -2.15 2.81
H -1.97 3.92 -2.62
H 1.41 0.84 -2.96
H 1.55 1.07 1.24
H -2.01 -2.31 0.07
C 0.78 1.18 -2.14
O 0.09 2.34 0.52
O -0.70 -0.09 -3.60
Cl 0.53 -2.10 -1.51
H -0.60 -2.60 3.49
C -1.45 -2.69 0.92
H -3.12 2.54 -4.05
C 0.97 -1.12 3.53
O 0.29 -0.92 0.84
N -1.41 1.97 -3.04

Rotational constants (GHz): 0.329, 0.115, 0.108

**CN(C)[C@@]1(O)C[C@@](C)(CO)[C@](Cl)(O[C@@](C)(Br)CCC(F)(F)F)S1, C13H22BrClF3NO3S**

45
C13H22BrClF3NO3S
C 1.35 0.23 -0.59
C -0.11 -1.32 -3.73
C -1.38 -0.77 2.96
H 2.13 2.90 -2.92
H -1.15 -1.07 -3.52
H -0.36 -1.79 1.34
H 2.34 2.69 0.41
H -2.00 -2.35 1.63
H 0.02 -2.41 -3.62
C 1.36 2.37 0.75
C -0.56 -3.13 2.95
H 0.13 1.95 -2.43
C 0.48 -0.66 -1.49
S -1.26 -0.06 -1.23
Br -3.52 -0.01 1.24
H 0.35 3.42 -1.45
H 2.34 0.36 -1.00
N 0.79 -0.54 -2.90
C -0.77 1.21 -0.01
H -2.86 1.37 3.78
H -1.18 1.91 3.56
O 2.10 2.48 -2.06
H 2.43 -1.91 -2.92
H 0.78 3.25 1.00
H 1.43 -0.28 0.37
F -0.34 -4.22 2.20
H 0.01 -2.56 -1.44
C -1.10 -2.00 2.12
Cl -1.87 2.62 -0.17
F -1.42 -3.49 3.92
F 0.59 -2.82 3.55
C 0.69 1.58 -0.37
C 2.17 -0.89 -3.22
O -0.73 0.73 1.29
H 2.86 -0.19 -2.77
H 2.28 -0.82 -4.30
H -0.47 -0.47 3.49
C -2.10 1.64 3.04
H 0.08 -1.08 -4.78
O 0.63 -1.98 -0.99
H -2.15 -0.98 3.70
H -2.44 2.49 2.46
C -1.82 0.45 2.15
C 0.74 2.41 -1.66
H 1.48 1.76 1.64

Rotational constants (GHz): 0.231, 0.153, 0.121